# Conformers (calculated, isolated molecules, atoms numbered as in the SMILES, hydrogens last, machine-learned potential, ±0.004 eV)

## C(=N\OCSc1ccccc1)/c1ccccn1

conformer: shape, ΔE (eV)
- 1: C1-N2-O3-C4 169°; N2-O3-C4-S5 -78°; O3-C4-S5-C6 80°; C4-S5-C6-C7 -112°; N2-C1-C12-C13 5°, 0.000
- 2: C1-N2-O3-C4 173°; N2-O3-C4-S5 -76°; O3-C4-S5-C6 81°; C4-S5-C6-C7 -118°; N2-C1-C12-C13 7°, 0.001
- 3: C1-N2-O3-C4 173°; N2-O3-C4-S5 -73°; O3-C4-S5-C6 -69°; C4-S5-C6-C7 79°; N2-C1-C12-C13 1°, 0.033
- 4: C1-N2-O3-C4 -176°; N2-O3-C4-S5 73°; O3-C4-S5-C6 69°; C4-S5-C6-C7 102°; N2-C1-C12-C13 -6°, 0.034

## CCOC(F)(F)OB(O)c1cnc2ccnnc2c1

- 1: C1-C2-O3-C4 177°; C2-O3-C4-F5 -61°; O3-C4-O7-B8 45°; C4-O7-B8-O9 -12°; O7-B8-O9-H25 -6°; hydrogen bond O9-H···O3 2.00 Å, 0.000
- 2: C1-C2-O3-C4 -174°; C2-O3-C4-F5 -174°; O3-C4-O7-B8 50°; C4-O7-B8-O9 -8°; O7-B8-O9-H25 -2°; hydrogen bond O9-H···O3 2.11 Å, 0.031
- 3: C1-C2-O3-C4 174°; C2-O3-C4-F5 58°; O3-C4-O7-B8 -49°; C4-O7-B8-O9 7°; O7-B8-O9-H25 3°; hydrogen bond O9-H···O3 2.12 Å, 0.036
- 4: C1-C2-O3-C4 -177°; C2-O3-C4-F5 68°; O3-C4-O7-B8 178°; C4-O7-B8-O9 -5°; O7-B8-O9-H25 -3°, 0.052
- 5: C1-C2-O3-C4 -65°; C2-O3-C4-F5 84°; O3-C4-O7-B8 -176°; C4-O7-B8-O9 5°; O7-B8-O9-H25 1°, 0.117

## CO[C@H]1C[C@H]2[C@H](CCO[C@H]2C(C)(C)COc2c[nH]nn2)N1

- 1: C1-O2-C3-C4 -178°; O9-C10-C11-C12 52°; C10-C11-C14-O15 -61°; C11-C14-O15-C16 178°; C14-O15-C16-C17 -178°; C4 on C5 axial; N21 on C6 equatorial; C11 on C10 equatorial, 0.000
- 2: C1-O2-C3-C4 -179°; O9-C10-C11-C12 51°; C10-C11-C14-O15 174°; C11-C14-O15-C16 103°; C14-O15-C16-C17 -180°; C4 on C5 axial; N21 on C6 equatorial; C11 on C10 equatorial, 0.093
- 3: C1-O2-C3-C4 -178°; O9-C10-C11-C12 -179°; C10-C11-C14-O15 88°; C11-C14-O15-C16 -169°; C14-O15-C16-C17 174°; C4 on C5 axial; N21 on C6 equatorial; C11 on C10 equatorial, 0.100
- 4: C1-O2-C3-C4 -179°; O9-C10-C11-C12 50°; C10-C11-C14-O15 172°; C11-C14-O15-C16 178°; C14-O15-C16-C17 -1°; C4 on C5 axial; N21 on C6 equatorial; C11 on C10 equatorial, 0.105
- 5: C1-O2-C3-C4 80°; O9-C10-C11-C12 176°; C10-C11-C14-O15 -178°; C11-C14-O15-C16 -178°; C14-O15-C16-C17 179°; C4 on C5 axial; N21 on C6 equatorial; C11 on C10 equatorial, 0.136

## CO[C@H]1C[C@H]2[C@@H](C(C)(C)COc3c[nH]nn3)OCC[C@@H]2N1

- 1: C1-O2-C3-C4 176°; C5-C6-C7-C8 -75°; C6-C7-C10-O11 -71°; C7-C10-O11-C12 172°; C10-O11-C12-C13 -165°; C4 on C5 equatorial; C7 on C6 axial; N21 on C20 equatorial, 0.000
- 2: C1-O2-C3-C4 176°; C5-C6-C7-C8 43°; C6-C7-C10-O11 57°; C7-C10-O11-C12 -171°; C10-O11-C12-C13 173°; C4 on C5 equatorial; C7 on C6 axial; N21 on C20 equatorial, 0.067
- 3: C1-O2-C3-C4 176°; C5-C6-C7-C8 41°; C6-C7-C10-O11 172°; C7-C10-O11-C12 106°; C10-O11-C12-C13 176°; C4 on C5 equatorial; C7 on C6 axial; N21 on C20 equatorial, 0.086
- 4: C1-O2-C3-C4 177°; C5-C6-C7-C8 -79°; C6-C7-C10-O11 180°; C7-C10-O11-C12 -176°; C10-O11-C12-C13 -177°; C4 on C5 equatorial; C7 on C6 axial; N21 on C20 equatorial, 0.089
- 5: C1-O2-C3-C4 176°; C5-C6-C7-C8 162°; C6-C7-C10-O11 -180°; C7-C10-O11-C12 -178°; C10-O11-C12-C13 -178°; C4 on C5 equatorial; C7 on C6 axial; N21 on C20 equatorial, 0.097

## CO[C@H]1C[C@H]2[C@@H](CCO[C@H]2C(C)(C)COc2c[nH]nn2)N1

- 1: C1-O2-C3-C4 -179°; O9-C10-C11-C12 -173°; C10-C11-C14-O15 178°; C11-C14-O15-C16 -101°; C14-O15-C16-C17 175°, 0.000
- 2: C1-O2-C3-C4 -178°; O9-C10-C11-C12 -152°; C10-C11-C14-O15 -170°; C11-C14-O15-C16 179°; C14-O15-C16-C17 180°; C4 on C5 equatorial; N21 on C6 equatorial; C11 on C10 axial, 0.004
- 3: C1-O2-C3-C4 -179°; O9-C10-C11-C12 -60°; C10-C11-C14-O15 45°; C11-C14-O15-C16 -175°; C14-O15-C16-C17 174°, 0.006
- 4: C1-O2-C3-C4 -178°; O9-C10-C11-C12 -155°; C10-C11-C14-O15 -57°; C11-C14-O15-C16 -104°; C14-O15-C16-C17 175°; C4 on C5 equatorial; N21 on C6 equatorial; C11 on C10 axial, 0.040
- 5: C1-O2-C3-C4 -61°; O9-C10-C11-C12 -170°; C10-C11-C14-O15 -174°; C11-C14-O15-C16 179°; C14-O15-C16-C17 179°, 0.105

## CO[C@H]1C[C@H]2[C@@H](CCO[C@@H]2C(C)(C)COc2c[nH]nn2)N1

- 1: C1-O2-C3-C4 -177°; O9-C10-C11-C12 53°; C10-C11-C14-O15 -64°; C11-C14-O15-C16 -92°; C14-O15-C16-C17 164°; C4 on C5 equatorial; N21 on C6 equatorial; C11 on C10 equatorial, 0.000
- 2: C1-O2-C3-C4 -177°; O9-C10-C11-C12 -179°; C10-C11-C14-O15 70°; C11-C14-O15-C16 -113°; C14-O15-C16-C17 -178°; C4 on C5 equatorial; N21 on C6 equatorial; C11 on C10 equatorial, 0.070
- 3: C1-O2-C3-C4 -179°; O9-C10-C11-C12 -76°; C10-C11-C14-O15 178°; C11-C14-O15-C16 -102°; C14-O15-C16-C17 176°; C4 on C5 equatorial; N21 on C6 equatorial; C11 on C10 equatorial, 0.074
- 4: C1-O2-C3-C4 -178°; O9-C10-C11-C12 -50°; C10-C11-C14-O15 85°; C11-C14-O15-C16 -178°; C14-O15-C16-C17 174°; C4 on C5 equatorial; N21 on C6 equatorial; C11 on C10 equatorial, 0.094
- 5: C1-O2-C3-C4 84°; O9-C10-C11-C12 49°; C10-C11-C14-O15 176°; C11-C14-O15-C16 179°; C14-O15-C16-C17 178°; C4 on C5 equatorial; N21 on C6 equatorial; C11 on C10 equatorial, 0.141